Deprotonation enthalpies, calculated (isolated molecules, 298.15 K, ±1.8 kJ/mol)

**OC1CCCO1**

ion formed: atom, deprotonation enthalpy (kJ/mol)
[O-]C1CCCO1: O, 1538.6

**SC1CCCO1**

[S-]C1CCCO1: S, 1464.3